Relaxed molecules: calculated positions (pm); atoms in the order of the SMILES, hydrogens last

O=CC[C@H](Cc1ccc([N+](=O)[O-])cc1)C(F)(F)F:

28
O=CC[C@H](Cc1ccc([N+](=O)[O-])cc1)C(F)(F)F
O 164.3 219.7 200.9
C 100.4 315.9 165.5
C -29.1 307.7 89.4
C -66.5 164.5 54.1
C 21.1 109.9 -59.9
C 35.0 -39.9 -60.5
C 106.5 -102.8 41.8
C 121.6 -240.5 43.4
C 64.1 -314.6 -58.7
N 79.6 -460.5 -57.9
O 145.3 -510.0 32.5
O 25.9 -523.8 -147.7
C -7.3 -255.7 -161.7
C -21.2 -117.4 -161.7
C -213.2 157.3 18.7
F -243.4 237.2 -85.1
F -251.0 33.8 -14.8
F -290.3 196.0 121.2
H 135.1 417.8 189.2
H -105.4 355.3 151.7
H -20.5 370.0 0.0
H -53.5 102.2 142.6
H 120.4 153.3 -48.3
H -18.1 144.7 -155.6
H 150.9 -42.8 120.1
H 176.7 -290.8 121.3
H -50.3 -317.1 -239.1
H -76.9 -69.6 -241.1

O=C[C@H]1CCC=C1C(F)(F)F:

18
O=C[C@H]1CCC=C1C(F)(F)F
O -253.0 -82.3 57.9
C -163.3 -108.3 -18.4
C -64.4 -5.0 -69.7
C -94.4 136.5 -18.1
C -9.2 152.2 109.1
C 101.6 52.9 88.3
C 72.7 -31.9 -10.5
C 160.7 -142.1 -57.7
F 190.8 -127.7 -187.7
F 101.1 -261.9 -45.6
F 275.7 -148.0 9.4
H -148.0 -211.3 -54.3
H -62.9 -11.9 -178.7
H -61.6 208.7 -92.7
H -200.5 150.5 0.4
H -65.7 126.4 198.9
H 28.2 253.6 122.4
H 192.3 49.4 146.9

CO/C=C/[C@H](O)CO:

18
CO/C=C/[C@H](O)CO
C -100.8 -174.3 -229.5
O -190.2 -139.8 -125.2
C -140.9 -56.9 -31.0
C -18.5 -3.3 -24.6
C 19.9 86.1 88.5
O 56.5 216.7 42.5
C 142.5 36.1 162.1
O 180.0 124.2 265.9
H -155.1 -241.4 -295.1
H -69.9 -85.4 -284.8
H -12.6 -224.5 -189.6
H -215.2 -36.9 44.9
H 56.6 -21.8 -100.1
H -62.7 94.2 159.9
H -16.7 252.1 -8.2
H 223.9 23.4 89.8
H 121.1 -60.4 207.6
H 181.9 212.0 227.0

CS(=O)(=O)C[C@H](CN)c1ccc(N)cc1:

31
CS(=O)(=O)C[C@H](CN)c1ccc(N)cc1
C -298.5 -280.7 131.5
S -131.0 -281.6 75.3
O -126.4 -350.2 -50.8
O -49.4 -328.6 184.2
C -96.5 -109.5 47.2
C 33.3 -87.6 -31.2
C 156.3 -144.5 41.5
N 159.0 -106.9 182.9
C 46.9 59.2 -64.1
C 50.9 100.8 -197.0
C 64.4 234.9 -230.9
C 74.1 332.0 -131.4
N 93.8 466.5 -164.4
C 70.3 291.3 2.1
C 56.8 157.1 35.1
H -305.5 -220.7 221.8
H -322.7 -384.4 153.2
H -362.8 -242.5 52.7
H -91.9 -61.6 145.0
H -181.1 -70.0 -9.1
H 23.9 -141.8 -125.5
H 157.9 -252.9 27.8
H 244.7 -104.0 -7.6
H 254.4 -102.7 215.9
H 112.6 -179.1 236.8
H 43.2 27.2 -276.0
H 67.7 264.4 -335.1
H 62.0 531.1 -94.2
H 58.8 491.9 -255.3
H 78.8 365.4 80.6
H 56.3 127.5 139.0

CS[C@H](O)[C@H](O)Cc1ccc(C(F)(F)F)cc1:

30
CS[C@H](O)[C@H](O)Cc1ccc(C(F)(F)F)cc1
C 57.8 241.1 -387.5
S 14.4 71.8 -342.1
C -15.0 92.0 -164.0
O -117.4 184.2 -135.6
C 109.2 138.4 -88.8
O 217.0 50.3 -112.8
C 86.0 143.9 62.2
C 29.8 16.7 119.4
C -104.7 9.6 155.6
C -159.3 -108.2 205.3
C -78.7 -220.5 219.3
C -138.3 -349.2 267.4
F -48.4 -426.2 329.7
F -239.3 -329.0 352.8
F -187.8 -421.9 166.0
C 55.7 -215.0 184.1
C 109.4 -96.9 134.6
H 158.5 266.7 -355.7
H -14.1 310.3 -344.4
H 52.2 246.4 -495.8
H -40.7 -9.1 -130.8
H -196.6 155.2 -181.4
H 133.5 239.7 -122.5
H 214.8 27.2 -206.5
H 18.4 226.6 83.2
H 182.3 166.6 108.1
H -167.2 97.1 144.5
H -263.5 -112.4 233.8
H 118.0 -302.5 195.7
H 213.6 -92.7 106.4

O=C=C/C=C\C(F)(F)F:

12
O=C=C/C=C\C(F)(F)F
O 182.8 -269.7 -201.4
C 114.7 -190.0 -152.6
C 36.3 -99.0 -97.0
C 78.6 -30.8 23.7
C 14.8 63.9 93.7
C -117.9 124.4 64.9
F -177.0 76.1 -45.0
F -108.0 257.1 48.8
F -203.0 104.7 166.7
H -57.5 -80.2 -146.4
H 175.1 -60.8 62.3
H 61.3 104.2 182.5

CCO/C=C/COC:

20
CCO/C=C/COC
C 61.3 -204.5 285.2
C 4.1 -140.8 161.2
O 113.0 -99.5 79.8
C 80.8 -39.2 -36.6
C -41.0 -14.8 -86.2
C -58.0 53.2 -218.3
O -122.9 178.9 -208.6
C -41.9 276.6 -147.3
H -19.2 -236.5 351.2
H 121.4 -291.3 259.1
H 124.0 -133.7 338.9
H -57.4 -53.8 185.9
H -58.0 -211.2 105.1
H 170.0 -11.0 -90.9
H -130.9 -41.8 -32.5
H 39.8 65.3 -266.7
H -121.3 -6.1 -284.2
H 51.4 290.7 -203.0
H -98.2 369.5 -147.8
H -17.0 250.0 -44.3

COc1ccc([C@H]2NC(=O)[C@@H]2OC(C)=O)cc1:

30
COc1ccc([C@H]2NC(=O)[C@@H]2OC(C)=O)cc1
C -465.2 -154.9 166.8
O -381.3 -44.3 193.5
C -254.1 -50.6 146.1
C -201.7 -158.0 75.1
C -69.2 -153.4 31.7
C 11.6 -43.8 58.3
C 152.6 -36.0 8.1
N 217.5 -164.2 -21.5
C 241.7 -139.7 -153.7
O 295.9 -201.9 -240.8
C 172.6 -2.4 -142.9
O 263.1 101.9 -173.8
C 215.1 226.2 -151.2
C 314.9 330.2 -191.3
O 106.2 246.2 -104.0
C -42.7 63.5 129.7
C -173.8 60.5 173.3
H -561.0 -131.1 211.5
H -425.7 -246.2 211.6
H -477.8 -169.8 59.4
H -261.6 -244.9 52.8
H -29.1 -237.5 -23.4
H 213.3 28.9 71.3
H 237.3 -244.3 36.0
H 79.4 8.4 -197.7
H 344.5 314.8 -294.8
H 271.7 428.7 -178.2
H 404.1 320.1 -129.7
H 18.2 150.6 149.6
H -216.6 143.0 228.4